## Computed conformers (isolated molecules, atoms numbered as in the SMILES, hydrogens last, ±0.1 kcal/mol)

### N#Cc1ccc(C=C=CCC(F)F)cc1

conformer: shape, energy above the lowest (kcal/mol)
1: C5-C6-C7-C8 -176°; C8-C9-C10-C11 112°; C9-C10-C11-F12 -60°, 0.00
2: C5-C6-C7-C8 171°; C8-C9-C10-C11 -110°; C9-C10-C11-F12 -177°, 0.29
3: C5-C6-C7-C8 6°; C8-C9-C10-C11 -111°; C9-C10-C11-F12 -60°, 0.29
4: C5-C6-C7-C8 -1°; C8-C9-C10-C11 -122°; C9-C10-C11-F12 -58°, 0.73

### CC(C)(C)C(O)(O)CC(F)F

1: C1-C2-C5-O6 -62°; C2-C5-O6-H21 170°; C2-C5-O7-H22 65°; C2-C5-C8-C9 169°; C5-C8-C9-F10 178°, 0.00
2: C1-C2-C5-O6 -65°; C2-C5-O6-H21 176°; C2-C5-O7-H22 59°; C2-C5-C8-C9 -99°; C5-C8-C9-F10 -75°, 3.16
3: C1-C2-C5-O6 59°; C2-C5-O6-H21 -65°; C2-C5-O7-H22 -177°; C2-C5-C8-C9 -174°; C5-C8-C9-F10 -45°, 3.85
4: C1-C2-C5-O6 49°; C2-C5-O6-H21 -51°; C2-C5-O7-H22 166°; C2-C5-C8-C9 67°; C5-C8-C9-F10 150°, 3.94

### O=C(O)C[C@H](O)[C@@H](O)[SiH3]

1: O1-C2-O3-H10 1°; O1-C2-C4-C5 16°; C2-C4-C5-O6 -58°; C4-C5-O6-H14 56°; C4-C5-C7-O8 57°; hydrogen bond O6-H···O1 2.01 Å, 0.00
2: O1-C2-O3-H10 -1°; O1-C2-C4-C5 -25°; C2-C4-C5-O6 60°; C4-C5-O6-H14 -52°; C4-C5-C7-O8 178°; hydrogen bond O6-H···O1 2.01 Å; hydrogen bond O8-H···O6 2.18 Å, 1.00
3: O1-C2-O3-H10 -175°; O1-C2-C4-C5 134°; C2-C4-C5-O6 66°; C4-C5-O6-H14 -166°; C4-C5-C7-O8 175°; hydrogen bond O3-H···O6 1.83 Å; hydrogen bond O6-H···O8 2.14 Å, 3.10
4: O1-C2-O3-H10 0°; O1-C2-C4-C5 1°; C2-C4-C5-O6 -158°; C4-C5-O6-H14 -168°; C4-C5-C7-O8 173°; hydrogen bond O6-H···O8 2.14 Å, 3.24
5: O1-C2-O3-H10 1°; O1-C2-C4-C5 5°; C2-C4-C5-O6 -167°; C4-C5-O6-H14 -77°; C4-C5-C7-O8 61°, 3.33

### NC(=O)/C=C\c1ccc(F)cc1

1: H13-N1-C2-O3 10°; N1-C2-C4-C5 54°; C4-C5-C6-C7 -144°, 0.00
2: H13-N1-C2-O3 7°; N1-C2-C4-C5 173°; C4-C5-C6-C7 -175°, 0.25

### C=CCS(=O)(=O)NCN(C)C

1: C1-C2-C3-S4 -111°; C2-C3-S4-O5 177°; C3-S4-N7-C8 -98°; S4-N7-C8-N9 -102°; N7-C8-N9-C10 -63°, 0.00
2: C1-C2-C3-S4 114°; C2-C3-S4-O5 51°; C3-S4-N7-C8 103°; S4-N7-C8-N9 -175°; N7-C8-N9-C10 -166°, 1.22
3: C1-C2-C3-S4 121°; C2-C3-S4-O5 179°; C3-S4-N7-C8 -94°; S4-N7-C8-N9 165°; N7-C8-N9-C10 -69°, 1.44
4: C1-C2-C3-S4 -102°; C2-C3-S4-O5 -167°; C3-S4-N7-C8 105°; S4-N7-C8-N9 -173°; N7-C8-N9-C10 -166°, 2.12
5: C1-C2-C3-S4 -113°; C2-C3-S4-O5 -58°; C3-S4-N7-C8 94°; S4-N7-C8-N9 -171°; N7-C8-N9-C10 -167°, 2.46

### O=C(C[N+](=O)[O-])NCCc1ccccc1

1: O1-C2-C3-N4 136°; C2-C3-N4-O5 -104°; O1-C2-N7-C8 -10°; C2-N7-C8-C9 -74°; N7-C8-C9-C10 -55°; hydrogen bond N7-H···O6 2.13 Å, 0.00
2: O1-C2-C3-N4 137°; C2-C3-N4-O5 -114°; O1-C2-N7-C8 -15°; C2-N7-C8-C9 -100°; N7-C8-C9-C10 57°; hydrogen bond N7-H···O6 2.05 Å, 0.42
3: O1-C2-C3-N4 -152°; C2-C3-N4-O5 115°; O1-C2-N7-C8 -6°; C2-N7-C8-C9 -71°; N7-C8-C9-C10 -53°; hydrogen bond N7-H···O6 2.07 Å, 0.64
4: O1-C2-C3-N4 150°; C2-C3-N4-O5 68°; O1-C2-N7-C8 2°; C2-N7-C8-C9 79°; N7-C8-C9-C10 -178°; hydrogen bond N7-H···O5 2.08 Å, 1.18